# Calculated reaction thermochemistry (gas phase, 298.15 K, from a machine-learned potential, ±0.04 eV)

reaction: type | reaction enthalpy (eV) | ΔG (eV)
O=C(NCO)c1cccc(CO)c1 + O[N+](=O)[O-] ⇌ O=C(NCO)c1cc(CO)ccc1[N+](=O)[O-] + O: nitration of the aromatic ring with nitric acid | -1.051 | -0.997
O=C(NCO)c1cccc(CO)c1 ⇌ O=CNC(=O)c1cccc(CO)c1 + [H][H]: loss of hydrogen from the alcohol | 0.470 | 0.086
O=C(NCO)c1cccc(CO)c1 + ClCl ⇌ O=C(NCO)c1cc(CO)ccc1Cl + Cl: chlorination of the aromatic ring | -1.151 | -1.122
O=C(NCO)c1cccc(CO)c1 + ClCl ⇌ O=C(NC(O)Cl)c1cccc(CO)c1 + Cl: chlorination of a saturated carbon | -1.351 | -1.308
O=C(NCO)c1cccc(Cc2ccccc2)c1 + O ⇌ NCO + O=C(O)c1cccc(Cc2ccccc2)c1: hydrolysis of the C(=O)-N bond | 0.253 | 0.174
O=C(NCO)c1cccc(Cc2ccccc2)c1 + C ⇌ Cc1cccc(C(=O)NCO)c1 + Cc1ccccc1: exchange of groups with methane | 0.131 | -0.048
O=C(NCO)c1cccc(Cc2ccccc2)c1 + O[N+](=O)[O-] ⇌ O=C(NCO)c1cc(Cc2ccccc2)cc([N+](=O)[O-])c1 + O: nitration of the aromatic ring with nitric acid | -1.283 | -1.215
O=C(NCO)c1cccc(Cc2ccccc2)c1 + ClCl ⇌ O=C(NCO)c1cccc(C(Cl)c2ccccc2)c1 + Cl: chlorination of a saturated carbon | -1.187 | -1.153